# Calculated bonds broken and formed (gas phase, 298.15 K, bond dissociation enthalpies in kJ/mol, from a machine-learned potential, ±2 kJ/mol)

CC#CC=CC(O)CF + hydrogen peroxide, OO → CC#CO + OC=CC(O)CF: ΔH -173.8 kJ/mol
  broken: C-C in CC#CC=CC(O)CF 581.8, O-O in hydrogen peroxide, OO 209.5
  formed: C-O in CC#CO 504.0, C-O in OC=CC(O)CF 461.1